# Enthalpies of isomers (computed, isolated molecules, 298.15 K)

## C14H23N7O2 (±0.3 kcal/mol)

| isomer | enthalpy above the lowest of these (kcal/mol) |
| --- | --- |
| C[C@@H](Oc1c(N)ccc2[nH]nnc12)[C@@H]1C[C@H](NN)OCC[C@H]1N | 0.0 |
| C[C@@H](Oc1c(N)ccc2[nH]nnc12)[C@H]1C[C@@H](NN)OCC[C@@H]1N | 1.7 |
| C[C@@H](Oc1c(N)ccc2[nH]nnc12)[C@H]1C[C@@H](NN)OCC[C@H]1N | 3.6 |
| C[C@@H](Oc1c(N)ccc2[nH]nnc12)[C@@H]1C[C@@H](NN)OCC[C@@H]1N | 3.6 |

## C10H19FN2 (±0.6 kcal/mol)

| isomer | enthalpy above the lowest of these (kcal/mol) |
| --- | --- |
| NN[C@@]12CCCC[C@@H]1CCC[C@H]2F | 0.0 |
| NN[C@@H]1[C@@H]2CCCC[C@H]2CC[C@@H]1F | 1.8 |

## C6H14N2OS (±0.2 kcal/mol)

| isomer | enthalpy above the lowest of these (kcal/mol) |
| --- | --- |
| NC[C@@H]1CCSC[C@@H]1NO | 0.0 |
| NC[C@@H]1CCSC[C@H]1NO | 1.3 |

## C9H8ClN (±0.5 kcal/mol)

| isomer | enthalpy above the lowest of these (kcal/mol) |
| --- | --- |
| Cc1cccc2cc(Cl)[nH]c12 | 1.3 |
| Cc1c[nH]c2cc(Cl)ccc12 | 0.0 |
| Cc1ccc2c(Cl)c[nH]c2c1 | 2.5 |

## C13H17NO3 (±0.3 kcal/mol)

| isomer | enthalpy above the lowest of these (kcal/mol) |
| --- | --- |
| CO/C(Cc1ccc(OC)cc1)=N\C[C@@H]1CO1 | 5.1 |
| CO/C(Cc1ccc(OC)cc1)=N/C[C@@H]1CO1 | 0.0 |

## C11H16F3N3O5 (±0.3 kcal/mol)

| isomer | enthalpy above the lowest of these (kcal/mol) |
| --- | --- |
| CC(C)[C@@H]1C[C@@H](C(=O)O)[C@H](C(F)(F)F)[C@H]([N+](=O)[O-])N1C(N)=O | 0.0 |
| CC(C)[C@@H]1C[C@@H](C(=O)O)[C@H](C(F)(F)F)[C@@H]([N+](=O)[O-])N1C(N)=O | 1.5 |
| CC(C)[C@@H]1C[C@H](C(=O)O)[C@H](C(F)(F)F)[C@@H]([N+](=O)[O-])N1C(N)=O | 1.3 |
| CC(C)[C@@H]1C[C@@H](C(=O)O)[C@@H](C(F)(F)F)[C@@H]([N+](=O)[O-])N1C(N)=O | 7.6 |

## C11H14N2O2 (±0.2 kcal/mol)

| isomer | enthalpy above the lowest of these (kcal/mol) |
| --- | --- |
| N[C@@H](C(=O)NC[C@@H]1CO1)c1ccccc1 | 0.4 |
| N[C@@H](C(=O)NC[C@H]1CO1)c1ccccc1 | 0.0 |

## C9H18OP2 (±0.5 kcal/mol)

| isomer | enthalpy above the lowest of these (kcal/mol) |
| --- | --- |
| C=CO[C@@H](/C=C/P(C)C)P(C)C | 39.8 |
| CP(C)[C@@H]1CC[C@H](P(C)C)C1=O | 0.0 |